## Computed proton affinities (gas phase, 298.15 K, ±0.5 kcal/mol)

### COC(=O)C1NC(=O)C1C=O

| ion formed | atom | proton affinity (kcal/mol) |
| --- | --- | --- |
| COC(=[OH+])C1NC(=O)C1C=O | O | 201.5 |
| COC(=O)C1NC(=[OH+])C1C=O | O | 200.9 |

### COC1CC(=O)N1

| ion formed | atom | proton affinity (kcal/mol) |
| --- | --- | --- |
| COC1CC(=[OH+])N1 | O | 206.1 |
| C[OH+]C1CC(=O)N1 | O | 186.4 |

### COCC1C(=O)NC1OC(C)=O

| ion formed | atom | proton affinity (kcal/mol) |
| --- | --- | --- |
| COCC1C(=[OH+])NC1OC(C)=O | O | 207.6 |
| C[OH+]CC1C(=O)NC1OC(C)=O | O | 207.5 |
| COCC1C(=O)NC1OC(C)=[OH+] | O | 207.3 |